Reaction energies (computed, isolated molecules, 298.15 K, machine-learned potential, ±2 kJ/mol):

reaction	type	ΔH (kJ/mol)
NC=CCC(N)Cl + hydrogen chloride, Cl → NC=CCCN + chlorine, ClCl	reverse of the chlorination of a saturated carbon	152